**Bond dissociation enthalpies (computed, isolated molecules, 298.15 K, ±2 kJ/mol)**

NC(=O)C1CC(C2CC2)OC1=O

| bond | radicals formed | bond dissociation enthalpy (kJ/mol) |
| --- | --- | --- |
| C-C | N[C]=O + O=C1[CH]CC(C2CC2)O1 | 354 |
| C-H | NC(=O)[C]1CC(C2CC2)OC1=O + [H] | 375 |
| C-H | NC(=O)C1C[C](C2CC2)OC1=O + [H] | 400 |
| C-C | NC(=O)C1C[CH]OC1=O + [CH]1CC1 | 416 |
| C-H | NC(=O)C1[CH]C(C2CC2)OC1=O + [H] | 419 |
| C-N | [NH2] + O=[C]C1CC(C2CC2)OC1=O | 436 |
| C-H | NC(=O)C1CC([C]2CC2)OC1=O + [H] | 451 |
| C-H | NC(=O)C1CC(C2[CH]C2)OC1=O + [H] | 457 |
| N-H | [NH]C(=O)C1CC(C2CC2)OC1=O + [H] | 481 |

NC(=O)C1CC(C=O)C(=O)O1

| bond | radicals formed | bond dissociation enthalpy (kJ/mol) |
| --- | --- | --- |
| C-C | NC(=O)C1C[CH]C(=O)O1 + [CH]=O | 319 |
| C-C | N[C]=O + O=CC1C[CH]OC1=O | 361 |
| C-H | NC(=O)C1C[C](C=O)C(=O)O1 + [H] | 369 |
| C-H | NC(=O)[C]1CC(C=O)C(=O)O1 + [H] | 380 |
| C-H | NC(=O)C1CC([C]=O)C(=O)O1 + [H] | 385 |
| C-H | NC(=O)C1[CH]C(C=O)C(=O)O1 + [H] | 420 |
| C-N | [NH2] + O=[C]C1CC(C=O)C(=O)O1 | 431 |
| N-H | [NH]C(=O)C1CC(C=O)C(=O)O1 + [H] | 483 |

NC(=O)C1CC(Cc2ccccc2)C(=O)O1

| bond | radicals formed | bond dissociation enthalpy (kJ/mol) |
| --- | --- | --- |
| C-C | NC(=O)C1C[CH]C(=O)O1 + [CH2]c1ccccc1 | 309 |
| C-C | N[C]=O + O=C1O[CH]CC1Cc1ccccc1 | 366 |
| C-H | NC(=O)C1CC([CH]c2ccccc2)C(=O)O1 + [H] | 376 |
| C-H | NC(=O)[C]1CC(Cc2ccccc2)C(=O)O1 + [H] | 379 |
| C-H | NC(=O)C1C[C](Cc2ccccc2)C(=O)O1 + [H] | 383 |
| C-H | NC(=O)C1[CH]C(Cc2ccccc2)C(=O)O1 + [H] | 409 |
| C-N | [NH2] + O=[C]C1CC(Cc2ccccc2)C(=O)O1 | 433 |
| C-C | [CH2]C1CC(C(N)=O)OC1=O + [c]1ccccc1 | 439 |
| C-H | NC(=O)C1CC(Cc2[c]cccc2)C(=O)O1 + [H] | 471 |
| C-H | NC(=O)C1CC(Cc2cc[c]cc2)C(=O)O1 + [H] | 472 |
| C-H | NC(=O)C1CC(Cc2c[c]ccc2)C(=O)O1 + [H] | 473 |
| N-H | [NH]C(=O)C1CC(Cc2ccccc2)C(=O)O1 + [H] | 483 |